Electron affinities of radicals, calculated (gas phase, 298.15 K, from a machine-learned potential, ±0.6 kcal/mol)

radical: anion, electron affinity (kcal/mol)
C=CC1(C(C)(C)C)CCCC[C]1C(=O)OC: C=CC1(C(C)(C)C)CCCC[C-]1C(=O)OC, 40.2
C=CC1(C(=O)[CH]S)CCCCC(N(C)C)C1: C=CC1(C(=O)[CH-]S)CCCCC(N(C)C)C1, 43.6
[CH2]C(=O)NC(Br)([N+](=O)[O-])C(C=C)(c1cnsn1)C(N)[N+](=O)[O-]: C=CC(c1cnsn1)(C(N)[N+](=O)[O-])C(Br)(NC([CH2-])=O)[N+](=O)[O-], 57.0
C=CC1(C(=O)C[S])CCCCC(N(C)C)C1: C=CC1(C(=O)C[S-])CCCCC(N(C)C)C1, 59.6
C=C[C]([Si](C)(CBr)c1ccccc1)S(N)(=O)=O: C=C[C-]([Si](C)(CBr)c1ccccc1)S(N)(=O)=O, 61.2
C=CC1(C(C)[CH]S(=O)(=O)Nc2ncon2)CCNC1: C=CC1(C(C)[CH-]S(=O)(=O)Nc2ncon2)CCNC1, 61.6
C=CC([Si](C)(CBr)c1ccccc1)S([NH])(=O)=O: C=CC([Si](C)(CBr)c1ccccc1)S([NH-])(=O)=O, 84.0
C=CC1(C(C)CS(=O)(=O)[N]c2ncon2)CCNC1: C=CC1(C(C)CS(=O)(=O)[N-]c2ncon2)CCNC1, 92.7
C=CC(c1cnsn1)(C(N)[N+](=O)[O-])C(Br)([N]C(C)=O)[N+](=O)[O-]: C=CC(c1cnsn1)(C(N)[N+](=O)[O-])C(Br)([N-]C(C)=O)[N+](=O)[O-], 99.6